**Proton affinities, calculated (isolated molecules, 298.15 K, ±0.5 kcal/mol)**

CN(CCO)C(=O)CC(F)(F)F

| ion formed | atom | proton affinity (kcal/mol) |
| --- | --- | --- |
| CN(CCO)C(=[OH+])CC(F)(F)F | O | 217.9 |

CN(CCO)C(=O)CC(N)=O

| ion formed | atom | proton affinity (kcal/mol) |
| --- | --- | --- |
| CN(CCO)C(=[OH+])CC(N)=O | O | 228.3 |

CN(CCO)C(=O)CC1CC1

| ion formed | atom | proton affinity (kcal/mol) |
| --- | --- | --- |
| CN(CCO)C(=[OH+])CC1CC1 | O | 227.3 |